Geometry, calculated (isolated molecules, Å, at the energy minimum):

35
C9H18F2N2O2SSi
Si -0.0285 1.2371 -0.4019
H -1.4299 3.2148 -0.5623
H 0.8933 1.7756 -2.6341
H -2.0303 -1.3377 2.2668
O -1.7282 -1.1042 1.3860
H 4.3830 -1.3308 0.1357
H 3.7594 -2.2878 -1.2445
F 0.3157 -0.9245 -2.0383
C -3.9349 2.4472 0.0549
S 3.5450 -3.5137 0.8378
H -1.9904 1.9936 -1.6904
C 1.3537 -2.3561 -0.0448
O 2.3648 -1.3512 -0.0486
C 0.0478 -1.6442 0.1629
H -3.8190 3.5252 0.1678
C 1.2516 1.8403 -1.6073
H -4.6846 2.1127 0.7696
H 1.4523 0.7089 1.4982
H -2.7938 0.7951 0.3404
H 1.5099 2.8794 -1.3981
H 1.2700 -4.3216 0.8704
H 0.8364 2.3642 1.5890
C 0.5701 1.3326 1.3522
H 2.1569 1.2389 -1.5262
C -1.6486 2.1441 -0.6524
N -0.5710 -1.8703 1.2563
C 1.7447 -3.3573 1.0302
C -0.3683 -0.6285 -0.8794
H 1.5007 -2.9832 2.0188
F -1.6900 -0.8187 -1.2015
C 3.5989 -1.9998 -0.2044
H -4.3053 2.2536 -0.9605
N -2.6643 1.7983 0.3351
H -0.2092 1.0196 2.0444
H 1.3418 -2.8516 -1.0215

Structure: CNC[Si](C)(C)C(F)(F)/C(=N\O)[C@@H]1CSCO1

34
C9H20F2N2Si
H 1.4895 -0.4666 0.8135
H -0.8332 -3.1656 -2.9865
C -1.3981 2.0214 1.9688
Si -0.3265 1.1532 0.7166
H 2.8680 0.0490 4.1628
C -0.0017 -1.4738 -1.7172
H 0.8085 0.8048 3.3590
H 1.6274 -0.6625 -2.6211
N 1.3977 -1.1045 -1.7396
C 0.6896 2.3466 -0.2832
C -1.5425 0.2490 -0.4713
H -2.6516 -1.7571 -1.9693
H -0.1861 -2.0873 -0.8341
H -2.0574 2.7362 1.4772
F -2.1621 -0.7674 0.2412
N 1.4756 0.4929 2.6654
H 1.9871 -1.9231 -1.6598
C 2.4134 -0.4247 3.2945
H 1.3434 2.9191 0.3753
C -1.0218 -0.3192 -1.7625
C -1.9499 -1.2239 -2.6060
C -0.7151 -2.0849 -2.9486
H -0.7878 2.5673 2.6898
H -0.2366 -1.7413 -3.8668
F -2.5641 1.1308 -0.7947
H 0.0592 3.0462 -0.8333
H -2.4856 -0.7547 -3.4252
H 3.2053 -0.6630 2.5855
H 1.3170 1.8058 -0.9922
H -2.0215 1.3100 2.5114
C 0.7571 -0.1296 1.5511
H -0.6248 0.5016 -2.3644
H 0.1792 -1.0167 1.8543
H 1.9481 -1.3679 3.6095

Structure: CNC[Si](C)(C)C(F)(F)[C@@H]1CC[C@H]1N

54
C15H34N2OSi2
C 4.3460 1.3364 -1.5233
C 4.9170 -1.6558 -1.7853
H -0.3012 1.4407 -1.6086
H -1.8902 1.2820 0.2574
C 0.2172 -0.5587 -0.8996
H 3.7178 0.8543 -4.6874
H 1.5694 1.4337 -2.9570
H -3.7101 -2.3571 1.5579
N 1.6757 -0.6535 -0.8443
C -1.8726 0.1935 0.3968
H -2.4690 -1.4819 -0.8690
H 5.9887 -1.4600 -1.8449
H -3.2393 -0.0647 -2.8178
H -5.0205 0.4479 1.3170
C -1.4458 0.9614 5.8034
H -3.7455 -0.3289 -0.5559
H -1.2413 1.5294 3.1864
H 3.7543 2.1866 -1.8667
C -1.6084 0.5161 3.4272
H 4.1795 1.2196 -0.4507
C -2.6746 -0.4134 -0.7691
H 0.1873 0.5295 0.9439
C -0.1178 0.4403 -2.0233
Si -2.7155 -0.1355 2.0498
H 5.3981 1.5916 -1.6610
C 1.1292 0.4351 -2.9211
H 1.8891 -1.5689 -2.6881
H 4.7126 -2.5718 -2.3413
H -1.0708 1.9770 5.6191
H -0.1467 -1.5269 -1.2578
H -4.2215 1.8444 2.0361
C -2.4783 0.2782 -2.1180
H -3.3682 -2.1630 3.2811
H 5.3418 0.2095 -4.4513
C -0.3980 -0.2565 0.4552
C 2.0895 -0.5796 -2.2595
H -2.0600 -2.5282 2.1585
H 4.6604 -1.8368 -0.7411
H -4.8730 0.5615 3.0616
H -2.0062 0.9585 6.7365
Si 3.9270 -0.2281 -2.4630
C -2.9885 -1.9675 2.2776
H -0.5845 0.3056 5.9246
H -2.6093 1.3601 -1.9750
C -4.3561 0.7646 2.1221
H 2.0254 0.1653 -0.3534
O -1.2492 0.0367 -2.7725
H 4.0134 -0.8756 -4.8540
N -2.2788 0.4543 4.7243
H -0.7173 -0.1186 3.4785
H -3.1330 0.9943 4.6858
H 0.8514 0.1581 -3.9368
H -0.2820 -1.1487 1.0772
C 4.2821 0.0135 -4.2814

Structure: CNC[Si](C)(C)[C@@H]1CCO[C@@H]2C[C@@H]([Si](C)(C)C)N[C@H]2C1

54
C15H34N2OSi2
H -0.1683 -0.0033 -1.0911
H 0.7886 -3.9550 3.8467
H -0.8672 -6.5431 2.1363
H -1.2123 -2.8055 0.1991
C -1.2240 -5.5457 1.8750
H -1.7156 2.2857 3.2032
H 1.7223 2.2343 -5.2841
H 2.5544 2.9100 -0.4956
H -1.5345 1.6945 -0.3567
H -2.5615 1.7423 1.7449
C -0.4879 -2.7048 1.0237
H -2.1823 -2.3081 2.3650
H 1.1909 1.6898 -2.9168
H 0.5013 -5.1555 -0.8720
H 1.9659 -4.3784 -0.2594
H 0.4392 2.2887 1.8776
H 1.0016 3.6827 -5.9838
C -0.4930 1.8566 -0.0501
C 1.1481 -5.0518 0.0011
H 1.8564 -5.1675 3.1441
C -1.6023 1.7175 2.2806
N 0.6845 3.4303 -3.9316
C -1.1777 -1.9472 2.1538
H -0.5847 5.3965 -1.9688
H -0.5336 1.8213 -3.2067
H 0.8535 -1.8777 -0.3218
C 1.8635 3.7443 -0.6283
C 0.2201 -0.4031 0.9767
N 0.6240 -1.7876 0.6583
C -0.5395 2.3733 1.3999
H -1.9543 -0.3788 0.8959
H -1.9576 4.3129 -1.7175
H -1.1512 5.0632 -0.3415
H -0.7851 3.4407 1.3965
C 0.2623 0.5229 -0.2330
H -0.0527 4.1224 -3.9471
H 2.0817 -3.4584 2.7514
H -1.9023 -5.6474 1.0264
H -0.0177 2.2793 -5.5933
H 1.7879 4.2709 0.3244
C 0.8435 2.8781 -5.2679
Si 0.1997 -4.3995 1.4743
C -0.9857 4.6143 -1.3220
C -1.1572 -0.5180 1.6406
C 1.3355 -4.2298 2.9439
H 0.8927 -0.0098 1.7443
H 1.3148 0.7002 -0.4804
O -1.3300 0.3958 2.7004
H -1.8017 -5.1690 2.7208
H 2.3011 4.4246 -1.3596
H -0.5884 -1.9853 3.0729
Si 0.1925 3.1628 -1.2221
H 1.5788 -6.0317 0.2127
C 0.3633 2.4064 -2.9391

Structure: CNC[Si](C)(C)[C@@H]1CCO[C@@H]2C[C@H]([Si](C)(C)C)N[C@H]2C1

41
C11H26N2SSi
H 2.7491 2.9544 0.9477
H 1.0268 1.0951 2.4696
C 0.3308 2.4989 -2.2331
N -0.5176 -0.3031 2.1847
H -0.8504 -2.5798 -0.6775
C 2.2256 3.2890 0.0506
H 1.5579 4.1027 0.3381
H -0.4748 2.0776 0.9347
H -0.7747 -0.1827 -1.0038
N 1.8831 -0.6442 -1.7684
H -3.8828 -2.2253 2.7927
H -4.5024 -1.7641 0.4109
H 2.9701 3.6975 -0.6347
C 2.5147 0.5743 -1.2676
H 2.3608 -2.5413 -2.5078
H -3.0908 -0.1757 1.6118
Si 1.2741 1.8882 -0.7432
H 1.4504 -0.2248 1.3635
H -3.1149 -2.7500 -0.0309
C -1.0383 0.2491 -0.0398
H 3.3859 -1.2300 -3.0927
C 0.0450 1.2121 0.5115
H -2.3870 -1.6003 3.4754
H -0.4294 3.2283 -1.9485
H 3.2365 0.3761 -0.4560
H 1.0007 2.9764 -2.9498
C 2.8638 -1.6199 -2.2188
S -0.2821 -2.3989 0.5209
H -1.9833 0.7773 -0.1698
H 3.1052 1.0105 -2.0821
H -0.2839 -1.0058 2.8737
H 1.3402 -1.0677 -1.0244
C -2.8262 -2.0539 2.5881
C -1.2053 -0.8507 1.0347
H -3.3074 -1.1326 -0.7198
C 0.6404 0.4402 1.6901
C -2.6710 -1.1570 1.3675
C -3.4378 -1.7309 0.1824
H -0.1627 1.6703 -2.7418
H -2.3548 -3.0220 2.4164
H 3.6166 -1.8569 -1.4549

Structure: CNC[Si](C)(C)[C@@H]1CN[C@@](S)(C(C)C)C1

41
C11H26N2SSi
H 2.8412 1.9791 -0.3726
H 0.0785 -2.4020 -2.2551
H -1.3010 2.5574 -1.9438
H -3.0916 -1.2501 -0.9457
H 3.7122 -1.4409 1.9958
H 3.4661 2.0345 1.2733
H 2.1038 -1.8207 2.6131
N -1.5240 -0.4197 0.9192
C 0.5886 -2.9827 -1.4864
C -3.2072 -0.2976 -1.4576
C 3.2396 1.3684 0.4393
C 0.4288 0.8470 1.5396
H -3.3670 -0.4887 -2.5192
H 1.5309 -3.3493 -1.9116
H 0.6924 1.5449 2.3397
H -2.7218 2.9572 0.6768
H -0.0402 -3.8345 -1.2335
C 1.7080 -1.0384 -0.5606
C -2.1581 1.8926 -2.0535
H 2.6730 -1.3864 -0.9653
H 1.2735 -0.4099 -1.3462
S -3.0029 1.7195 1.1014
H 0.2583 1.5429 -0.5474
H -1.0486 -1.0843 0.3091
H -4.0965 0.1912 -1.0610
H 1.1401 -2.7154 0.4445
C -0.6337 -0.1611 2.0455
H -0.2201 -1.1057 2.3985
C -1.9885 0.5970 -1.2701
C -1.6482 0.8458 0.2060
H -3.0498 2.4225 -1.7181
H -1.1112 0.0697 -1.6689
C 2.7637 -1.0049 2.3138
H -0.4412 2.6486 0.6172
C -0.2995 1.5931 0.3929
Si 2.0231 0.0464 0.9542
H 4.1787 0.9310 0.0972
N 0.7820 -2.1445 -0.3104
H -2.2802 1.6743 -3.1141
H 2.9574 -0.4026 3.2029
H -1.2085 0.2765 2.8612

Structure: CNC[Si](C)(C)[C@@H]1CN[C@](S)(C(C)C)C1